# Conformers (computed, isolated molecules, atoms numbered as in the SMILES, hydrogens last, from a machine-learned potential, ±0.1 kcal/mol)

## C#C[C@]12[C@@H](CN)C[C@H]1CC[C@@H]2C(=O)c1ccc(NN)nc1

| conformer | shape | relative energy (kcal/mol) |
| --- | --- | --- |
| 1 | C3-C4-C5-N6 -66°; C4-C5-N6-H26 -60°; C10-C11-C12-O13 -22°; C11-C12-C14-C15 3°; C16-C17-N18-N19 -167° | 0.00 |
| 2 | C3-C4-C5-N6 -68°; C4-C5-N6-H26 40°; C10-C11-C12-O13 -29°; C11-C12-C14-C15 164°; C16-C17-N18-N19 167° | 1.93 |
| 3 | C3-C4-C5-N6 175°; C4-C5-N6-H26 -177°; C10-C11-C12-O13 -24°; C11-C12-C14-C15 -178°; C16-C17-N18-N19 167° | 2.07 |
| 4 | C3-C4-C5-N6 -69°; C4-C5-N6-H26 -73°; C10-C11-C12-O13 -29°; C11-C12-C14-C15 163°; C16-C17-N18-N19 -21° | 2.95 |
| 5 | C3-C4-C5-N6 176°; C4-C5-N6-H26 -60°; C10-C11-C12-O13 -24°; C11-C12-C14-C15 4°; C16-C17-N18-N19 20° | 3.54 |

## C[S@](=O)/C(O)=C\C(=O)COc1ccccc1

| conformer | shape | relative energy (kcal/mol) |
| --- | --- | --- |
| 1 | C1-S2-C4-O5 102°; S2-C4-O5-H20 2°; C4-C6-C7-O8 5°; C6-C7-C9-O10 -27°; C7-C9-O10-C11 -71°; hydrogen bond O5-H···O3 1.69 Å | 0.00 |
| 2 | C1-S2-C4-O5 101°; S2-C4-O5-H20 2°; C4-C6-C7-O8 8°; C6-C7-C9-O10 -8°; C7-C9-O10-C11 179°; hydrogen bond O5-H···O3 1.68 Å | 0.65 |
| 3 | C1-S2-C4-O5 101°; S2-C4-O5-H20 2°; C4-C6-C7-O8 8°; C6-C7-C9-O10 -179°; C7-C9-O10-C11 -77°; hydrogen bond O5-H···O3 1.68 Å | 1.93 |

## CC(=O)[C@]1(CCCC2CCCCC2)C[C@](Br)(C=O)CC[C@@H]1N

| conformer | shape | relative energy (kcal/mol) |
| --- | --- | --- |
| 1 | C1-C2-C4-C5 -66°; C2-C4-C5-C6 -59°; C4-C5-C6-C7 180°; C5-C6-C7-C8 177°; C6-C7-C8-C9 62°; C2 on C4 equatorial; C5 on C4 axial; Br16 on C15 axial; C17 on C15 equatorial; N22 on C21 axial; C7 on C8 equatorial | 0.00 |
| 2 | C1-C2-C4-C5 128°; C2-C4-C5-C6 -67°; C4-C5-C6-C7 179°; C5-C6-C7-C8 176°; C6-C7-C8-C9 62°; C2 on C4 equatorial; C5 on C4 axial; Br16 on C15 axial; C17 on C15 equatorial; N22 on C21 axial; C7 on C8 equatorial | 1.98 |
| 3 | C1-C2-C4-C5 -69°; C2-C4-C5-C6 -53°; C4-C5-C6-C7 88°; C5-C6-C7-C8 168°; C6-C7-C8-C9 -175° | 4.70 |
| 4 | C1-C2-C4-C5 35°; C2-C4-C5-C6 67°; C4-C5-C6-C7 -174°; C5-C6-C7-C8 174°; C6-C7-C8-C9 62°; hydrogen bond N22-H···O3 2.11 Å | 5.17 |
| 5 | C1-C2-C4-C5 -62°; C2-C4-C5-C6 -47°; C4-C5-C6-C7 -164°; C5-C6-C7-C8 -64°; C6-C7-C8-C9 82° | 5.20 |

## CC(=O)[C@]1(CCCC2CCCCC2)C[C@@](Br)(C=O)CC[C@H]1N

| conformer | shape | relative energy (kcal/mol) |
| --- | --- | --- |
| 1 | C1-C2-C4-C5 -109°; C2-C4-C5-C6 62°; C4-C5-C6-C7 176°; C5-C6-C7-C8 177°; C6-C7-C8-C9 -65°; C2 on C4 axial; C5 on C4 equatorial; Br16 on C15 axial; C17 on C15 equatorial; N22 on C21 axial; C7 on C8 equatorial | 0.00 |
| 2 | C1-C2-C4-C5 79°; C2-C4-C5-C6 -61°; C4-C5-C6-C7 -170°; C5-C6-C7-C8 -57°; C6-C7-C8-C9 -178°; C2 on C4 axial; C5 on C4 equatorial; Br16 on C15 axial; C17 on C15 equatorial; N22 on C21 axial; C7 on C8 equatorial | 1.70 |
| 3 | C1-C2-C4-C5 -44°; C2-C4-C5-C6 -72°; C4-C5-C6-C7 63°; C5-C6-C7-C8 180°; C6-C7-C8-C9 -61°; C2 on C4 equatorial; C5 on C4 axial; Br16 on C15 equatorial; C17 on C15 axial; N22 on C21 equatorial; C7 on C8 equatorial | 2.00 |
| 4 | C1-C2-C4-C5 146°; C2-C4-C5-C6 -67°; C4-C5-C6-C7 176°; C5-C6-C7-C8 173°; C6-C7-C8-C9 61° | 3.55 |
| 5 | C1-C2-C4-C5 60°; C2-C4-C5-C6 61°; C4-C5-C6-C7 -176°; C5-C6-C7-C8 -176°; C6-C7-C8-C9 169° | 4.23 |

## CN(c1ccccc1)[C@H]1CC[C@H]2CCC[C@@H]3OCCC[C@H]3[C@H]2C1

| conformer | shape | relative energy (kcal/mol) |
| --- | --- | --- |
| 1 | C1-N2-C3-C4 -177°; C1-N2-C9-C10 -60° | 0.00 |
| 2 | C1-N2-C3-C4 7°; C1-N2-C9-C10 -60° | 0.00 |
| 3 | C1-N2-C3-C4 -7°; C1-N2-C9-C10 -72° | 0.14 |
| 4 | C1-N2-C3-C4 162°; C1-N2-C9-C10 -77° | 0.40 |
| 5 | C1-N2-C3-C4 161°; C1-N2-C9-C10 -76° | 0.81 |

## CN(c1ccccc1)[C@H]1CC[C@@H]2CCC[C@H]3OCCC[C@@H]3[C@H]2C1

| conformer | shape | relative energy (kcal/mol) |
| --- | --- | --- |
| 1 | C1-N2-C3-C4 171°; C1-N2-C9-C10 -70°; N2 on C9 equatorial; C13 on C12 equatorial; C21 on C22 equatorial; C15 on C16 equatorial; C22 on C21 equatorial | 0.00 |
| 2 | C1-N2-C3-C4 5°; C1-N2-C9-C10 -61°; N2 on C9 equatorial; C13 on C12 equatorial; C21 on C22 equatorial; C15 on C16 equatorial; C22 on C21 equatorial | 0.21 |
| 3 | C1-N2-C3-C4 -122°; C1-N2-C9-C10 57°; N2 on C9 equatorial; C13 on C12 equatorial; C21 on C22 equatorial; C15 on C16 equatorial; C22 on C21 equatorial | 2.11 |
| 4 | C1-N2-C3-C4 13°; C1-N2-C9-C10 -39°; N2 on C9 equatorial; C13 on C12 equatorial; C21 on C22 equatorial; C15 on C16 equatorial; C22 on C21 equatorial | 3.40 |
| 5 | C1-N2-C3-C4 158°; C1-N2-C9-C10 -74°; N2 on C9 equatorial; C13 on C12 equatorial; C21 on C22 equatorial; C15 on C16 equatorial; C22 on C21 equatorial | 3.79 |